# Geometry (computed, isolated molecules, Å, at the energy minimum)

24
C7H12N2O3
H -1.5405 -2.1747 -2.6359
C -0.1447 -1.2095 -0.5391
C 0.7926 -1.9325 -1.4582
O -1.9336 -0.0411 1.2162
H -1.5258 3.1198 2.5924
O 1.2880 -1.2708 -3.6947
H 0.6762 -3.0109 -1.2876
H -0.8921 2.0196 3.8285
C 0.2262 -0.2122 0.2610
N -0.8275 -1.9718 -3.3098
H -1.1816 -1.5269 -0.5052
H 0.8359 3.1320 2.1275
H 1.6161 1.5867 2.4755
H 2.4434 -1.3041 -2.1407
O 2.1227 -1.5561 -1.2611
C 0.9159 2.0948 1.8093
H -2.2495 1.5110 2.7998
H 1.3166 2.0910 0.8011
C 0.4338 -1.6807 -2.9304
N -0.4098 1.5078 1.8573
C -1.3243 2.0743 2.8278
H -1.0989 -1.7582 -4.2520
C -0.7986 0.4163 1.1434
H 1.2592 0.0961 0.2747
SMILES: CN(C)C(=O)/C=C/[C@H](O)C(N)=O

24
C7H12N2O3
O 1.0941 2.9727 1.1986
C -2.2516 -1.6305 1.1103
H 0.3002 -3.2265 -0.3779
C -0.3737 1.6860 -0.1450
N 2.1145 1.2685 -1.8021
H -2.4920 -0.5784 1.2079
H 0.0475 -3.3067 1.3716
C -0.3232 -0.7999 -0.2028
H 1.4452 0.9966 0.7546
H -1.2249 -3.8736 0.2749
C 1.0470 1.9023 0.2933
H 2.7178 1.4358 -2.5857
N -1.0272 -1.8093 0.3568
H -3.0815 -2.1492 0.6290
H -2.1229 -2.0412 2.1125
H -2.0440 0.5217 -0.6045
C -0.9994 0.5189 -0.3244
O 0.8203 -0.9763 -0.6346
C -0.4382 -3.1329 0.4098
H -0.9295 2.6057 -0.2839
H 1.6321 3.6454 0.7491
C 1.9400 2.2500 -0.9099
H 1.7235 0.3516 -1.6134
O 2.4259 3.3690 -0.9842
SMILES: CN(C)C(=O)/C=C\[C@H](O)C(N)=O

27
C8H15NO3
H 1.5211 -2.7578 -2.6325
O -1.8338 -1.3063 -0.7898
H -1.4382 2.8011 2.9401
C -0.3457 1.0573 -0.4447
H -1.4141 3.3910 0.5759
C -0.6092 -1.3397 -0.8151
H -0.1493 -4.5377 -1.2429
C -0.4803 3.0599 1.0344
O 0.3990 1.8364 2.8827
H 1.6092 1.8227 1.3589
H 1.9874 -3.2916 -1.0122
O 1.6750 2.0813 0.4318
N 0.0648 -2.4765 -1.1585
H 1.9402 -1.5677 -1.4066
H -1.6541 -3.6241 -0.9676
H -1.3721 1.1523 -0.7850
H 1.2238 -0.2675 -0.0854
C 0.2031 -0.1562 -0.4193
C -0.8247 2.2219 2.2473
C 1.4526 -2.5208 -1.5681
H 0.0721 3.9477 1.3443
H -0.9303 -3.6733 -2.5795
H 0.4442 2.9631 -0.8873
H -1.3832 1.3334 1.9443
H 0.2037 1.1835 3.5560
C -0.7149 -3.6456 -1.5085
C 0.3537 2.3131 -0.0128
SMILES: CN(C)C(=O)/C=C/[C@H](O)CCO